## Conformers (calculated, isolated molecules, atoms numbered as in the SMILES, hydrogens last, machine-learned potential, ±0.4 kJ/mol)

### CN(C)[C@@H]1CC[C@H]([N+](=O)[O-])C1

conformer: shape | relative energy (kJ/mol)
- 1: C1-N2-C4-C5 178°; C6-C7-N8-O9 -46° | 0.00
- 2: C1-N2-C4-C5 176°; C6-C7-N8-O9 126° | 2.19
- 3: C1-N2-C4-C5 -75°; C6-C7-N8-O9 96° | 4.17
- 4: C1-N2-C4-C5 -169°; C6-C7-N8-O9 126° | 6.23

### Cc1cc(CO[C@@H]2CCSC[C@@H]3CCCC[C@@H]32)cnn1

- 1: C3-C4-C5-O6 37°; C4-C5-O6-C7 73°; C5-O6-C7-C8 -150°; C11 on C12 axial; C7 on C17 equatorial | 0.00
- 2: C3-C4-C5-O6 3°; C4-C5-O6-C7 -172°; C5-O6-C7-C8 -150°; C11 on C12 axial; C7 on C17 equatorial | 0.24
- 3: C3-C4-C5-O6 -135°; C4-C5-O6-C7 71°; C5-O6-C7-C8 -148°; C11 on C12 axial; C7 on C17 equatorial | 0.81
- 4: C3-C4-C5-O6 108°; C4-C5-O6-C7 -180°; C5-O6-C7-C8 -69°; C11 on C12 equatorial; C7 on C17 axial | 1.47
- 5: C3-C4-C5-O6 51°; C4-C5-O6-C7 80°; C5-O6-C7-C8 -88°; C11 on C12 equatorial; C7 on C17 axial | 3.23